Tautomeric equilibria (calculated, gas phase, 298.15 K, ±0.5 kcal/mol)

tautomer A,tautomer B,ΔH (A to B) (kcal/mol),ΔG (A to B) (kcal/mol)
CC(C)COC(O)=C(N)S(C)(=O)=O,CC(C)COC(=O)C(N)S(C)(=O)=O,-21.4,-21.1
CC(C)COC(O)C(=N)S(C)(=O)=O,CC(C)COC(=O)C(N)S(C)(=O)=O,-23.7,-23.4
CN(C)COC(=O)NC=[N+]([O-])O,CN(C)COC(=O)NC[N+](=O)[O-],-14.3,-13.3
CN(C)COC(O)=NC[N+](=O)[O-],CN(C)COC(=O)NC[N+](=O)[O-],-18.9,-19.1
CN(C)COC(O)=NC=[N+]([O-])O,CN(C)COC(=O)NC[N+](=O)[O-],-25.6,-25.7
CC(O)=NC1CCCCC1,CC(=O)NC1CCCCC1 (acetamidocyclohexane),-12.9,-13.3
C=C(O)NC1CCCCC1,CC(=O)NC1CCCCC1 (acetamidocyclohexane),-25.9,-26.9
NC(=O)C1C=NC(F)=N1,NC(=O)c1c[nH]c(F)n1,-14.8,-14.9
N=C(O)c1c[nH]c(F)n1,NC(=O)c1c[nH]c(F)n1,-12.8,-13.2
NC(O)=C1C=NC(F)=N1,NC(=O)c1c[nH]c(F)n1,-16.2,-16.4
CC(O)=Nc1ccc(OS(C)(=O)=O)cc1,CC(=O)Nc1ccc(OS(C)(=O)=O)cc1,-9.9,-10.3
C=C(O)Nc1ccc(OS(C)(=O)=O)cc1,CC(=O)Nc1ccc(OS(C)(=O)=O)cc1,-24.4,-24.9